**Computed bond strengths (gas phase, 298.15 K, some bonds left out, machine-learned potential, ±1.8 kJ/mol)**

**COc1ccc(O)nc1**

| bond | radicals formed | bond dissociation enthalpy (kJ/mol) |
| --- | --- | --- |
| C-H | COc1c[c]c(O)nc1 + hydrogen atom ([H]) | 479 |
| C-O | COc1cc[c]nc1 + hydroxyl radical ([OH]) | 478 |
| C-H | COc1[c]cc(O)nc1 + hydrogen atom ([H]) | 473 |
| C-H | COc1[c]nc(O)cc1 + hydrogen atom ([H]) | 450 |
| C-O | methoxy radical (C[O]) + Oc1cc[c]cn1 | 424 |
| C-H | [CH2]Oc1ccc(O)nc1 + hydrogen atom ([H]) | 409 |
| O-H | COc1ccc([O])nc1 + hydrogen atom ([H]) | 381 |
| C-O | methyl radical ([CH3]) + [O]c1ccc(O)nc1 | 259 |

**C=CCCC(N)=S**

| bond | radicals formed | bond dissociation enthalpy (kJ/mol) |
| --- | --- | --- |
| C-H | [CH]=CCCC(N)=S + hydrogen atom ([H]) | 467 |
| C-H | C=[C]CCC(N)=S + hydrogen atom ([H]) | 450 |
| C-C | vinyl radical ([CH]=C) + [CH2]CC(N)=S | 422 |
| C-N | C=CCC[C]=S + amino radical ([NH2]) | 413 |
| N-H | C=CCCC([NH])=S + hydrogen atom ([H]) | 400 |
| C-H | C=CC[CH]C(N)=S + hydrogen atom ([H]) | 371 |
| C-C | [CH2]CC=C + N[C]=S | 357 |
| C-H | C=C[CH]CC(N)=S + hydrogen atom ([H]) | 355 |
| C-C | allyl radical ([CH2]C=C) + [CH2]C(N)=S | 275 |

**COC(Cl)CO**

| bond | radicals formed | bond dissociation enthalpy (kJ/mol) |
| --- | --- | --- |
| O-H | COC(Cl)C[O] + hydrogen atom ([H]) | 449 |
| C-H | [CH2]OC(Cl)CO + hydrogen atom ([H]) | 414 |
| C-H | CO[C](Cl)CO + hydrogen atom ([H]) | 408 |
| C-H | COC(Cl)[CH]O + hydrogen atom ([H]) | 401 |
| C-O | [CH2]C(Cl)OC + hydroxyl radical ([OH]) | 399 |
| C-O | methoxy radical (C[O]) + OC[CH]Cl | 375 |
| C-C | CO[CH]Cl + [CH2]O | 364 |
| C-Cl | CO[CH]CO + chlorine atom ([Cl]) | 356 |
| C-O | methyl radical ([CH3]) + [O]C(Cl)CO | 355 |

**NC(O)(F)CCl**

| bond | radicals formed | bond dissociation enthalpy (kJ/mol) |
| --- | --- | --- |
| O-H | NC([O])(F)CCl + hydrogen atom ([H]) | 451 |
| N-H | [NH]C(O)(F)CCl + hydrogen atom ([H]) | 447 |
| C-O | N[C](F)CCl + hydroxyl radical ([OH]) | 428 |
| C-H | NC(O)(F)[CH]Cl + hydrogen atom ([H]) | 418 |
| C-N | amino radical ([NH2]) + O[C](F)CCl | 403 |
| C-C | N[C](O)F + [CH2]Cl | 377 |
| C-Cl | [CH2]C(N)(O)F + chlorine atom ([Cl]) | 359 |

**FCOCc1nnon1**

| bond | radicals formed | bond dissociation enthalpy (kJ/mol) |
| --- | --- | --- |
| C-F | fluorine atom ([F]) + [CH2]OCc1nnon1 | 485 |
| C-C | [CH2]OCF + [c]1nnon1 | 465 |
| C-H | F[CH]OCc1nnon1 + hydrogen atom ([H]) | 418 |
| C-O | [CH2]F + [O]Cc1nnon1 | 397 |
| C-H | FCO[CH]c1nnon1 + hydrogen atom ([H]) | 371 |
| C-O | [O]CF + [CH2]c1nnon1 | 298 |

**chloroacetylene (C#CCl)**

| bond | radicals formed | bond dissociation enthalpy (kJ/mol) |
| --- | --- | --- |
| C-H | [C]#CCl + hydrogen atom ([H]) | 555 |
| C-Cl | [C]#C + chlorine atom ([Cl]) | 459 |

**CC(=O)ON1CCCC1**

| bond | radicals formed | bond dissociation enthalpy (kJ/mol) |
| --- | --- | --- |
| C-H | [CH2]C(=O)ON1CCCC1 + hydrogen atom ([H]) | 412 |
| C-H | CC(=O)ON1C[CH]CC1 + hydrogen atom ([H]) | 409 |
| C-C | methyl radical ([CH3]) + O=[C]ON1CCCC1 | 382 |
| C-O | acetyl radical (C[C]=O) + [O]N1CCCC1 | 269 |
| N-O | CC([O])=O + C1CC[N]C1 | 213 |

**C=CC(=O)CN**

| bond | radicals formed | bond dissociation enthalpy (kJ/mol) |
| --- | --- | --- |
| C-H | [CH]=CC(=O)CN + hydrogen atom ([H]) | 461 |
| C-H | C=[C]C(=O)CN + hydrogen atom ([H]) | 452 |
| N-H | C=CC(=O)C[NH] + hydrogen atom ([H]) | 419 |
| C-C | vinyl radical ([CH]=C) + NC[C]=O | 396 |
| C-N | [CH2]C(=O)C=C + amino radical ([NH2]) | 338 |
| C-C | C=C[C]=O + [CH2]N | 321 |
| C-H | C=CC(=O)[CH]N + hydrogen atom ([H]) | 311 |